## Calculated conformers (isolated molecules, atoms numbered as in the SMILES, hydrogens last, ±0.4 kJ/mol)

### CCO[C@@]12CCCC[C@@H]1CCCC2

conformer: shape | energy above the lowest (kJ/mol)
- 1: C1-C2-O3-C4 -176°; C2-O3-C4-C5 65°; O3 on C4 axial; C13 on C4 equatorial; C10 on C9 axial; O3 on C4 equatorial; C5 on C4 axial; C8 on C9 equatorial | 0.0
- 2: C1-C2-O3-C4 -168°; C2-O3-C4-C5 -170°; O3 on C4 axial; C13 on C4 equatorial; C10 on C9 axial; O3 on C4 equatorial; C5 on C4 axial; C8 on C9 equatorial | 2.0
- 3: C1-C2-O3-C4 -71°; C2-O3-C4-C5 87°; O3 on C4 axial; C13 on C4 equatorial; C10 on C9 axial; O3 on C4 equatorial; C5 on C4 axial; C8 on C9 equatorial | 14.1
- 4: C1-C2-O3-C4 -169°; C2-O3-C4-C5 74° | 22.4
- 5: C1-C2-O3-C4 -180°; C2-O3-C4-C5 -56° | 24.7

### CCO[C@]12CCCC[C@H]1O[C@H](C)CCS2

- 1: C1-C2-O3-C4 -167°; C2-O3-C4-C5 -54°; O3 on C4 equatorial; S15 on C4 axial; O10 on C9 equatorial | 0.0
- 2: C1-C2-O3-C4 163°; C2-O3-C4-C5 172°; O3 on C4 axial; S15 on C4 equatorial; O10 on C9 axial | 2.2
- 3: C1-C2-O3-C4 -177°; C2-O3-C4-C5 -57°; O3 on C4 axial; S15 on C4 equatorial; O10 on C9 axial | 3.2
- 4: C1-C2-O3-C4 117°; C2-O3-C4-C5 -59°; O3 on C4 equatorial; S15 on C4 axial; O10 on C9 equatorial | 7.1

### CCO[C@]12CCCC[C@H]1O[C@@H](C)CCS2

- 1: C1-C2-O3-C4 -164°; C2-O3-C4-C5 -55° | 0.0
- 2: C1-C2-O3-C4 111°; C2-O3-C4-C5 -57° | 4.4
- 3: C1-C2-O3-C4 -168°; C2-O3-C4-C5 -53°; O3 on C4 equatorial; S15 on C4 axial; O10 on C9 equatorial | 13.3
- 4: C1-C2-O3-C4 -178°; C2-O3-C4-C5 -165° | 14.7
- 5: C1-C2-O3-C4 -72°; C2-O3-C4-C5 -39°; O3 on C4 equatorial; S15 on C4 axial; O10 on C9 equatorial | 17.1

### CCO[C@]12CCCC[C@@H]1O[C@H](C)CCS2

- 1: C1-C2-O3-C4 -171°; C2-O3-C4-C5 -56°; O3 on C4 axial; S15 on C4 equatorial; O10 on C9 equatorial | 0.0
- 2: C1-C2-O3-C4 -169°; C2-O3-C4-C5 -54°; O3 on C4 axial; S15 on C4 equatorial; O10 on C9 equatorial | 11.1
- 3: C1-C2-O3-C4 180°; C2-O3-C4-C5 -163°; O3 on C4 axial; S15 on C4 equatorial; O10 on C9 equatorial | 14.0

### CCO[C@]12CCCC[C@@H]1O[C@@H](C)CCS2

- 1: C1-C2-O3-C4 -169°; C2-O3-C4-C5 -54°; O3 on C4 axial; S15 on C4 equatorial; O10 on C9 equatorial | 0.0
- 2: C1-C2-O3-C4 -170°; C2-O3-C4-C5 -55°; O3 on C4 axial; S15 on C4 equatorial; O10 on C9 equatorial | 2.1
- 3: C1-C2-O3-C4 173°; C2-O3-C4-C5 -166°; O3 on C4 axial; S15 on C4 equatorial; O10 on C9 equatorial | 2.5

### CCO[C@]12CCCCC[C@H](S(=O)(=O)NB(O)O)[C@H]1CCC[C@H]2OC

- 1: C1-C2-O3-C4 178°; C2-O3-C4-C5 -59°; C9-C10-S11-O12 171°; C10-S11-N14-B15 86°; S11-N14-B15-O16 -173°; hydrogen bond O17-H···O12 1.91 Å | 0.0
- 2: C1-C2-O3-C4 174°; C2-O3-C4-C5 56°; C9-C10-S11-O12 -57°; C10-S11-N14-B15 81°; S11-N14-B15-O16 -172°; O3 on C4 axial; C5 on C4 equatorial; C10 on C18 axial; O23 on C22 axial; hydrogen bond O17-H···O13 1.94 Å | 12.5
- 3: C1-C2-O3-C4 174°; C2-O3-C4-C5 58°; C9-C10-S11-O12 -57°; C10-S11-N14-B15 90°; S11-N14-B15-O16 7°; hydrogen bond O16-H···O13 1.91 Å | 13.7
- 4: C1-C2-O3-C4 177°; C2-O3-C4-C5 58°; C9-C10-S11-O12 51°; C10-S11-N14-B15 120°; S11-N14-B15-O16 168°; O3 on C4 axial; C5 on C4 equatorial; C10 on C18 axial; O23 on C22 axial | 43.4
- 5: C1-C2-O3-C4 -168°; C2-O3-C4-C5 -44°; C9-C10-S11-O12 -175°; C10-S11-N14-B15 97°; S11-N14-B15-O16 167° | 53.5